Heats of reaction, calculated (isolated molecules, 298.15 K, ±0.02 eV)

reaction	type	heat of reaction (eV)
CP(C)C1COC1=O + chlorine, ClCl → CP(C)C1C(=O)OC1Cl + hydrogen chloride, Cl	chlorination of a saturated carbon	-1.299
CP(C)C1COC1=O + chlorine, ClCl → CP(C)C1(Cl)COC1=O + hydrogen chloride, Cl	chlorination of a saturated carbon	-1.132
C#CCC=C(C)O + water, O → C#CCC(O)C(C)O	addition of water to the C=C bond	-0.350
C#CCC=C(C)O + hydrogen chloride, Cl → C#CCC(Cl)C(C)O	addition of hydrogen chloride to the C=C bond	-0.458
C#CCC=C(C)O + bromine, BrBr → C#CCC(Br)C(C)(O)Br	addition of bromine to the C=C bond	-1.141
C#CCC=C(C)O + hydrogen bromide, Br → C#CCCC(C)(O)Br	addition of hydrogen bromide to the C=C bond	-0.756
C#CCC=C(C)O + methane, C → C#CCC=CO + ethane, CC	exchange of groups with methane	0.404
C#CCC=C(C)O + methane, C → propyne, C#CC + CC=C(C)O	exchange of groups with methane	0.103
C#CCC=C(C)O + hydrogen bromide, Br → C#CCC(Br)C(C)O	addition of hydrogen bromide to the C=C bond	-0.568
C#CCC=C(C)O + hydrogen, [H][H] → C=CCC=C(C)O	hydrogenation of the C#C bond to C=C	-1.755
BCc1ccc(N)cc1 + nitric acid, O[N+](=O)[O-] → BCc1ccc(N)c([N+](=O)[O-])c1 + water, O	nitration of the aromatic ring with nitric acid	-1.380
BCc1ccc(N)cc1 + methane, C → BC + Cc1ccc(N)cc1	exchange of groups with methane	0.122
BCc1ccc(N)cc1 + chlorine, ClCl → BCc1ccc(N)cc1Cl + hydrogen chloride, Cl	chlorination of the aromatic ring	-1.337
BCc1ccc(N)cc1 + chlorine, ClCl → BCc1ccc(N)c(Cl)c1 + hydrogen chloride, Cl	chlorination of the aromatic ring	-1.313
BCc1ccc(N)cc1 + chlorine, ClCl → BC(Cl)c1ccc(N)cc1 + hydrogen chloride, Cl	chlorination of a saturated carbon	-1.219
CP(C)C(=C=O)CCN + methane, C → CC(=C=O)P(C)C + ethylamine, CCN	exchange of groups with methane	0.199
CP(C)C(=C=O)CCN + chlorine, ClCl → CP(C)C(=C=O)C(Cl)CN + hydrogen chloride, Cl	chlorination of a saturated carbon	-1.339
CP(C)C(=C=O)CCN + chlorine, ClCl → CP(CCl)C(=C=O)CCN + hydrogen chloride, Cl	chlorination of a saturated carbon	-1.126
CP(C)C(=C=O)CCN + methane, C → CCCN + CP(C)C=C=O	exchange of groups with methane	0.166
CC[SiH2]P(C)C + chlorine, ClCl → CC[SiH2]P(C)CCl + hydrogen chloride, Cl	chlorination of a saturated carbon	-1.188
CC[SiH2]P(C)C + methane, C → ethane, CC + C[SiH2]P(C)C	exchange of groups with methane	-0.005
CC[SiH2]P(C)C + chlorine, ClCl → CP(C)[SiH2]CCCl + hydrogen chloride, Cl	chlorination of a saturated carbon	-1.269
CC1=CCCS1(=O)=O + chlorine, ClCl → O=S1(=O)CCC=C1CCl + hydrogen chloride, Cl	chlorination of a saturated carbon	-1.097
CC1=CCCS1(=O)=O + hydrogen bromide, Br → CC1C(Br)CCS1(=O)=O	addition of hydrogen bromide to the C=C bond	-0.628
CC1=CCCS1(=O)=O + water, O → CC1C(O)CCS1(=O)=O	addition of water to the C=C bond	-0.396
CC1=CCCS1(=O)=O + hydrogen, [H][H] → CC1CCCS1(=O)=O	hydrogenation of the C=C bond	-1.184
CC1=CCCS1(=O)=O + hydrogen chloride, Cl → CC1(Cl)CCCS1(=O)=O	addition of hydrogen chloride to the C=C bond	-0.491
CC1=CCCS1(=O)=O + chlorine, ClCl → CC1=CCC(Cl)S1(=O)=O + hydrogen chloride, Cl	chlorination of a saturated carbon	-1.060
CC1=CCCS1(=O)=O + hydrogen chloride, Cl → CC1C(Cl)CCS1(=O)=O	addition of hydrogen chloride to the C=C bond	-0.542
CC1=CCCS1(=O)=O + bromine, BrBr → CC1(Br)C(Br)CCS1(=O)=O	addition of bromine to the C=C bond	-0.985